Conformers, computed (gas phase, atoms numbered as in the SMILES, hydrogens last, from a machine-learned potential, ±0.004 eV)

**C#C[C@@H](Br)CCC1CCC1**

conformer: shape, ΔE (eV)
1: C2-C3-C5-C6 64°; C3-C5-C6-C7 -179°; C5-C6-C7-C8 68°, 0.000
2: C2-C3-C5-C6 64°; C3-C5-C6-C7 178°; C5-C6-C7-C8 -171°, 0.001
3: C2-C3-C5-C6 -57°; C3-C5-C6-C7 178°; C5-C6-C7-C8 -172°, 0.006
4: C2-C3-C5-C6 -56°; C3-C5-C6-C7 -179°; C5-C6-C7-C8 69°, 0.006
5: C2-C3-C5-C6 173°; C3-C5-C6-C7 179°; C5-C6-C7-C8 -172°, 0.007

**C#C[C@@H]1N[C@@H]2[C@@H]3NCCC[C@H]3CS[C@@H]2[C@@H]1OCC**

1: C14-C15-O16-C17 144°; C15-O16-C17-C18 176°, 0.000
2: C14-C15-O16-C17 70°; C15-O16-C17-C18 77°; N4 on C5 axial; N7 on C6 equatorial; C10 on C11 equatorial; C15 on C14 equatorial; C5 on C6 equatorial; C12 on C11 equatorial, 0.048
3: C14-C15-O16-C17 111°; C15-O16-C17-C18 79°, 0.056
4: C14-C15-O16-C17 173°; C15-O16-C17-C18 -75°; N4 on C5 axial; N7 on C6 equatorial; C10 on C11 equatorial; C15 on C14 equatorial; C5 on C6 equatorial; C12 on C11 equatorial, 0.061
5: C14-C15-O16-C17 92°; C15-O16-C17-C18 -75°; N4 on C5 axial; N7 on C6 equatorial; C10 on C11 equatorial; C15 on C14 equatorial; C5 on C6 equatorial; C12 on C11 equatorial, 0.068

**C#C[C@@H]1N[C@@H]2[C@H]3NCCC[C@@H]3CS[C@@H]2[C@@H]1OCC**

1: C14-C15-O16-C17 144°; C15-O16-C17-C18 174°, 0.000
2: C14-C15-O16-C17 176°; C15-O16-C17-C18 -176°, 0.037
3: C14-C15-O16-C17 106°; C15-O16-C17-C18 81°, 0.061
4: C14-C15-O16-C17 143°; C15-O16-C17-C18 -82°, 0.098

**C#C[C@@H]1N[C@@H]2[C@H]3NCCC[C@@H]3CS[C@@H]2[C@H]1OCC**

1: C14-C15-O16-C17 -169°; C15-O16-C17-C18 176°; N4 on C5 equatorial; N7 on C6 equatorial; C10 on C11 equatorial; C15 on C14 axial; C5 on C6 equatorial; C12 on C11 equatorial, 0.000
2: C14-C15-O16-C17 -76°; C15-O16-C17-C18 -170°; N4 on C5 equatorial; N7 on C6 equatorial; C10 on C11 equatorial; C15 on C14 axial; C5 on C6 equatorial; C12 on C11 equatorial, 0.022
3: C14-C15-O16-C17 -111°; C15-O16-C17-C18 -78°; N4 on C5 equatorial; N7 on C6 equatorial; C10 on C11 equatorial; C15 on C14 axial; C5 on C6 equatorial; C12 on C11 equatorial, 0.051
4: C14-C15-O16-C17 69°; C15-O16-C17-C18 -160°; N4 on C5 equatorial; N7 on C6 equatorial; C10 on C11 equatorial; C15 on C14 axial; C5 on C6 equatorial; C12 on C11 equatorial, 0.189
5: C14-C15-O16-C17 -78°; C15-O16-C17-C18 -179°, 0.211

**C[C@@H]1C[C@H](O)[C@@]1(F)NC(=O)N(c1ccnnc1)C(C)(C)C**

1: C3-C4-O5-H29 -164°; C4-C6-N8-C9 -54°; C6-N8-C9-O10 13°; N8-C9-N11-C12 -14°; C9-N11-C12-C13 106°; hydrogen bond O5-H···O10 2.04 Å, 0.000
2: C3-C4-O5-H29 -161°; C4-C6-N8-C9 -66°; C6-N8-C9-O10 10°; N8-C9-N11-C12 -18°; C9-N11-C12-C13 110°, 0.137
3: C3-C4-O5-H29 -58°; C4-C6-N8-C9 56°; C6-N8-C9-O10 -2°; N8-C9-N11-C12 16°; C9-N11-C12-C13 70°, 0.161
4: C3-C4-O5-H29 -141°; C4-C6-N8-C9 165°; C6-N8-C9-O10 -10°; N8-C9-N11-C12 19°; C9-N11-C12-C13 69°, 0.181
5: C3-C4-O5-H29 -58°; C4-C6-N8-C9 -26°; C6-N8-C9-O10 141°; N8-C9-N11-C12 -51°; C9-N11-C12-C13 140°, 0.264

**C[C@@H]1C[C@H](O)[C@]1(F)NC(=O)N(c1ccnnc1)C(C)(C)C**

1: C3-C4-O5-H29 -152°; C4-C6-N8-C9 70°; C6-N8-C9-O10 -10°; N8-C9-N11-C12 20°; C9-N11-C12-C13 67°; hydrogen bond O5-H···O10 1.91 Å, 0.000
2: C3-C4-O5-H29 -172°; C4-C6-N8-C9 47°; C6-N8-C9-O10 -8°; N8-C9-N11-C12 17°; C9-N11-C12-C13 -109°; hydrogen bond O5-H···O10 2.01 Å, 0.069
3: C3-C4-O5-H29 -17°; C4-C6-N8-C9 -176°; C6-N8-C9-O10 10°; N8-C9-N11-C12 -21°; C9-N11-C12-C13 -68°, 0.142
4: C3-C4-O5-H29 80°; C4-C6-N8-C9 -163°; C6-N8-C9-O10 -7°; N8-C9-N11-C12 -20°; C9-N11-C12-C13 -68°, 0.218
5: C3-C4-O5-H29 -152°; C4-C6-N8-C9 71°; C6-N8-C9-O10 -11°; N8-C9-N11-C12 -172°; C9-N11-C12-C13 -73°; hydrogen bond O5-H···O10 1.90 Å, 0.232